**Calculated conformers of CSC(=S)Cc1ccncc1 (isolated molecules, atoms numbered as in the SMILES, hydrogens last, machine-learned potential, ±0.4 kJ/mol)**

conformer,shape,energy above the lowest (kJ/mol)
1,C1-S2-C3-S4 -2°; S2-C3-C5-C6 -94°; C3-C5-C6-C7 -84°,0.0
2,C1-S2-C3-S4 -2°; S2-C3-C5-C6 -90°; C3-C5-C6-C7 102°,0.1